# Conformers, computed (gas phase, atoms numbered as in the SMILES, hydrogens last, from a machine-learned potential, ±0.4 kJ/mol)

## O/N=C/C=C/Br

{"conformer": "1", "shape": "H7-O1-N2-C3 -180°; N2-C3-C4-C5 180°", "energy_above_the_lowest_kj_per_mol": 0.00}
{"conformer": "2", "shape": "H7-O1-N2-C3 179°; N2-C3-C4-C5 -1°", "energy_above_the_lowest_kj_per_mol": 12.07}

## O/N=C/C=C\Br

{"conformer": "1", "shape": "H7-O1-N2-C3 180°; N2-C3-C4-C5 180°", "energy_above_the_lowest_kj_per_mol": 0.00}
{"conformer": "2", "shape": "H7-O1-N2-C3 179°; N2-C3-C4-C5 -1°", "energy_above_the_lowest_kj_per_mol": 20.08}

## O/N=C\C=C\Br

{"conformer": "1", "shape": "H7-O1-N2-C3 180°; N2-C3-C4-C5 -180°", "energy_above_the_lowest_kj_per_mol": 0.00}
{"conformer": "2", "shape": "H7-O1-N2-C3 -180°; N2-C3-C4-C5 0°", "energy_above_the_lowest_kj_per_mol": 7.46}

## S/C=C\C=N/CCl

{"conformer": "1", "shape": "H8-S1-C2-C3 -177°; C2-C3-C4-N5 -175°; C4-N5-C6-Cl7 -75°", "energy_above_the_lowest_kj_per_mol": 0.00}
{"conformer": "2", "shape": "H8-S1-C2-C3 -4°; C2-C3-C4-N5 177°; C4-N5-C6-Cl7 -71°", "energy_above_the_lowest_kj_per_mol": 3.25}
{"conformer": "3", "shape": "H8-S1-C2-C3 179°; C2-C3-C4-N5 180°; C4-N5-C6-Cl7 -180°", "energy_above_the_lowest_kj_per_mol": 5.02}
{"conformer": "4", "shape": "H8-S1-C2-C3 -3°; C2-C3-C4-N5 175°; C4-N5-C6-Cl7 -176°", "energy_above_the_lowest_kj_per_mol": 7.64}
{"conformer": "5", "shape": "H8-S1-C2-C3 1°; C2-C3-C4-N5 64°; C4-N5-C6-Cl7 -131°", "energy_above_the_lowest_kj_per_mol": 11.20}

## S/C=C\C=N\CCl

{"conformer": "1", "shape": "H8-S1-C2-C3 0°; C2-C3-C4-N5 -1°; C4-N5-C6-Cl7 0°", "energy_above_the_lowest_kj_per_mol": 0.00}
{"conformer": "2", "shape": "H8-S1-C2-C3 0°; C2-C3-C4-N5 1°; C4-N5-C6-Cl7 114°", "energy_above_the_lowest_kj_per_mol": 8.91}
{"conformer": "3", "shape": "H8-S1-C2-C3 -177°; C2-C3-C4-N5 -180°; C4-N5-C6-Cl7 -113°", "energy_above_the_lowest_kj_per_mol": 19.12}
{"conformer": "4", "shape": "H8-S1-C2-C3 -1°; C2-C3-C4-N5 -180°; C4-N5-C6-Cl7 112°", "energy_above_the_lowest_kj_per_mol": 22.71}
{"conformer": "5", "shape": "H8-S1-C2-C3 -180°; C2-C3-C4-N5 180°; C4-N5-C6-Cl7 -179°", "energy_above_the_lowest_kj_per_mol": 28.20}

## S/N=C\C=C\Br

{"conformer": "1", "shape": "H7-S1-N2-C3 -179°; N2-C3-C4-C5 180°", "energy_above_the_lowest_kj_per_mol": 0.00}
{"conformer": "2", "shape": "H7-S1-N2-C3 -180°; N2-C3-C4-C5 0°", "energy_above_the_lowest_kj_per_mol": 9.80}